## Computed effects of one substituent (gas phase, 298.15 K, from a machine-learned potential, ±0.03 eV)

### Bond dissociation enthalpy

| substituent | molecule | product | bond dissociation enthalpy (eV) |
| --- | --- | --- | --- |
| methylthio | CSC(=O)Cc1ccco1 | CS[C]=O + [CH2]c1ccco1 | 2.902 |
| vinyl | C=CC(=O)Cc1ccco1 | C=C[C]=O + [CH2]c1ccco1 | 2.915 |
| allyl | C=CCC(=O)Cc1ccco1 | C=CC[C]=O + [CH2]c1ccco1 | 2.952 |
| hydroxymethyl | O=C(CO)Cc1ccco1 | O=[C]CO + [CH2]c1ccco1 | 3.068 |
| acetamido | CC(=O)NC(=O)Cc1ccco1 | CC(=O)N[C]=O + [CH2]c1ccco1 | 3.131 |

### Hydration of the carbonyl group with O

| substituent | molecule | product | reaction enthalpy (eV) |
| --- | --- | --- | --- |
| amino | NCC(=O)C[N+](=O)[O-] | NCC(O)(O)C[N+](=O)[O-] | -0.534 |
| chloro | O=C(CCl)C[N+](=O)[O-] | O=[N+]([O-])CC(O)(O)CCl | -0.503 |
| nitrooxy | O=C(CO[N+](=O)[O-])C[N+](=O)[O-] | O=[N+]([O-])CC(O)(O)CO[N+](=O)[O-] | -0.475 |
| phenyl | O=C(Cc1ccccc1)C[N+](=O)[O-] | O=[N+]([O-])CC(O)(O)Cc1ccccc1 | -0.448 |
| tert-butyl | CC(C)(C)CC(=O)C[N+](=O)[O-] | CC(C)(C)CC(O)(O)C[N+](=O)[O-] | -0.291 |

### Loss of hydrogen from the alcohol

| substituent | molecule | product | reaction enthalpy (eV) |
| --- | --- | --- | --- |
| amino | C#CCOC(=O)C(N)O | C#CCOC(=O)C(N)=O + [H][H] | 0.213 |
| mercapto | C#CCOC(=O)C(O)S | C#CCOC(=O)C(=O)S + [H][H] | 0.675 |
| chloro | C#CCOC(=O)C(O)Cl | C#CCOC(=O)C(=O)Cl + [H][H] | 0.904 |
| methyl | C#CCOC(=O)C(C)O | C#CCOC(=O)C(C)=O + [H][H] | 0.935 |
| formyl | C#CCOC(=O)C(O)C=O | C#CCOC(=O)C(=O)C=O + [H][H] | 1.213 |